Calculated acidities (isolated molecules, 298.15 K, machine-learned potential, ±0.5 kcal/mol)

O=C1CC(O)CN1Cc1ccccc1

ion formed: atom, deprotonation enthalpy (kcal/mol)
- O=C1CC([O-])CN1Cc1ccccc1: O, 359.0
- O=C1[CH-]C(O)CN1Cc1ccccc1: C, 361.4

Nc1cc2cccc(Cc3ccccc3)c2[nH]1

- Nc1cc2cccc(Cc3ccccc3)c2[n-]1: N, 344.3
- [NH-]c1cc2cccc(Cc3ccccc3)c2[nH]1: N, 355.2

CSCOC(=O)C(O)C(=O)O

- CSCOC(=O)C(O)C(=O)[O-]: O, 323.3
- CSCOC(=O)[C-](O)C(=O)O: C, 331.9

CN(C)c1ccc(OC(F)(F)F)[nH]1

- CN(C)c1ccc(OC(F)(F)F)[n-]1: N, 340.8

C#CN1CCCCC1=O

- C#CN1CCC[CH-]C1=O: C, 366.4
- [C-]#CN1CCCCC1=O: C, 374.9

OCC(Br)CCl

- [O-]CC(Br)CCl: O, 359.0

N#Cc1nc(C(F)(F)F)c[nH]1

- N#Cc1nc(C(F)(F)F)c[n-]1: N, 316.7

COC(=O)c1ccc(N)[nH]1

- COC(=O)c1ccc(N)[n-]1: N, 347.5
- COC(=O)c1ccc([NH-])[nH]1: N, 353.6

N#CC(=O)CCC=O

- N#CC(=O)[CH-]CC=O: C, 333.8
- N#CC(=O)C[CH-]C=O: C, 345.7